Enthalpies of homolysis, computed (isolated molecules, 298.15 K, from a machine-learned potential, ±0.02 eV)

CSn1ccnn1:

bond	radicals formed	enthalpy of homolysis (eV)
C-S	methyl radical ([CH3]) + [S]n1ccnn1	2.981
N-S	C[S] + C1=CN=N[N]1	3.075
C-H	[CH2]Sn1ccnn1 + hydrogen atom ([H])	4.189
C-H	CSn1c[c]nn1 + hydrogen atom ([H])	5.173
C-H	CSn1[c]cnn1 + hydrogen atom ([H])	5.269

CC(CN)C(F)(F)F:

bond	radicals formed	enthalpy of homolysis (eV)
C-C	C[CH]C(F)(F)F + [CH2]N	3.585
C-N	[CH2]C(C)C(F)(F)F + amino radical ([NH2])	3.729
C-C	methyl radical ([CH3]) + NC[CH]C(F)(F)F	3.965
C-H	CC([CH]N)C(F)(F)F + hydrogen atom ([H])	3.966
N-H	CC(C[NH])C(F)(F)F + hydrogen atom ([H])	4.303
C-H	C[C](CN)C(F)(F)F + hydrogen atom ([H])	4.305
C-C	C[CH]CN + F[C](F)F	4.344
C-H	[CH2]C(CN)C(F)(F)F + hydrogen atom ([H])	4.443
C-F	CC(CN)[C](F)F + fluorine atom ([F])	5.524

C=CCOCC=CCO:

bond	radicals formed	enthalpy of homolysis (eV)
C-O	allyl radical ([CH2]C=C) + [O]CC=CCO	3.064
C-O	C=CC[O] + [CH2]C=CCO	3.065
C-H	C=CCOCC=C[CH]O + hydrogen atom ([H])	3.376
C-O	[CH2]C=CCOCC=C + hydroxyl radical ([OH])	3.441
C-H	C=CCO[CH]C=CCO + hydrogen atom ([H])	3.481
C-H	C=C[CH]OCC=CCO + hydrogen atom ([H])	3.523
C-C	vinyl radical ([CH]=C) + [CH2]OCC=CCO	4.201
C-C	[CH2]OCC=C + [CH]=CCO	4.228
C-C	[CH]=CCOCC=C + [CH2]O	4.241
O-H	C=CCOCC=CC[O] + hydrogen atom ([H])	4.546
C-H	C=CCOCC=[C]CO + hydrogen atom ([H])	4.660
C-H	C=CCOC[C]=CCO + hydrogen atom ([H])	4.678
C-H	C=[C]COCC=CCO + hydrogen atom ([H])	4.737
C-H	[CH]=CCOCC=CCO + hydrogen atom ([H])	4.833

C=CC=CC=CCC=C:

bond	radicals formed	enthalpy of homolysis (eV)
C-H	C=C[CH]C=CC=CC=C + hydrogen atom ([H])	3.108
C-C	[CH2]C=CC=CC=C + vinyl radical ([CH]=C)	3.366
C-C	[CH]=CC=CC=C + allyl radical ([CH2]C=C)	3.783
C-H	C=[C]C=CC=CCC=C + hydrogen atom ([H])	4.177
C-H	C=CC=C[C]=CCC=C + hydrogen atom ([H])	4.215
C-H	C=CC=[C]C=CCC=C + hydrogen atom ([H])	4.483
C-H	C=C[C]=CC=CCC=C + hydrogen atom ([H])	4.500
C-H	C=[C]CC=CC=CC=C + hydrogen atom ([H])	4.684
C-H	C=CC=CC=[C]CC=C + hydrogen atom ([H])	4.735
C-H	[CH]=CCC=CC=CC=C + hydrogen atom ([H])	4.838
C-H	[CH]=CC=CC=CCC=C + hydrogen atom ([H])	4.850
C-C	vinyl radical ([CH]=C) + [CH]=CC=CCC=C	5.098
C-C	[CH]=CC=C + [CH]=CCC=C	5.136

COC(=S)CC(C)=O:

bond	radicals formed	enthalpy of homolysis (eV)
C-O	methyl radical ([CH3]) + CC(=O)CC([O])=S	2.744
C-C	[CH2]C(=S)OC + acetyl radical (C[C]=O)	3.100
C-C	CO[C]=S + [CH2]C(C)=O	3.583
C-C	COC(=S)C[C]=O + methyl radical ([CH3])	3.666
C-H	COC(=S)[CH]C(C)=O + hydrogen atom ([H])	3.895
C-O	methoxy radical (C[O]) + CC(=O)C[C]=S	4.131
C-H	[CH2]C(=O)CC(=S)OC + hydrogen atom ([H])	4.189
C-H	[CH2]OC(=S)CC(C)=O + hydrogen atom ([H])	4.320

CP(C)C=C(O)CC=O:

bond	radicals formed	enthalpy of homolysis (eV)
C-P	methyl radical ([CH3]) + C[P]C=C(O)CC=O	3.062
C-C	[CH2]C(O)=CP(C)C + formyl radical ([CH]=O)	3.073
C-H	CP(C)C=C(O)[CH]C=O + hydrogen atom ([H])	3.262
O-H	CP(C)C=C([O])CC=O + hydrogen atom ([H])	3.541
C-H	CP(C)C=C(O)C[C]=O + hydrogen atom ([H])	3.910
C-P	C[P]C + [CH]=C(O)CC=O	3.929
C-C	CP(C)C=[C]O + [CH2]C=O	4.131
C-H	[CH2]P(C)C=C(O)CC=O + hydrogen atom ([H])	4.245
C-H	CP(C)[C]=C(O)CC=O + hydrogen atom ([H])	4.551
C-O	CP(C)C=[C]CC=O + hydroxyl radical ([OH])	4.837